**Isomers (calculated, isolated molecules, 298.15 K)**

**C7H8O5 (±0.5 kcal/mol)**

isomer	ΔH relative to the lowest isomer listed (kcal/mol)
CC(=O)OC(=C=O)CCC(=O)O	5.0
CC(=O)OC(=O)/C=C\[C@@H](O)C=O	7.1
COC(=O)C(=C=O)COC(C)=O	0.0

**C8H12N2O (±0.5 kcal/mol)**

isomer	ΔH relative to the lowest isomer listed (kcal/mol)
COC(C)(C)c1ccncn1	27.6
N#C[C@H]1CC[C@H](C(N)=O)CC1	0.0
C#CCCC(=O)/N=C/N(C)C	60.5
CN(C)[C@@H]1N[C@H]1c1ccco1	67.1
C=CCNC(=O)[C@@H](N)C#CC	61.5
C#CC1CCN(C(N)=O)CC1	37.7

**C10H9F3O3 (±0.7 kcal/mol)**

isomer	ΔH relative to the lowest isomer listed (kcal/mol)
C=CO[C@@H](/C=C/c1ccco1)OC(F)(F)F	41.6
O=C(OCc1ccc(F)cc1)OCC(F)F	0.0

**C15H19N3OS (±0.9 kcal/mol)**

isomer	ΔH relative to the lowest isomer listed (kcal/mol)
OC[C@@H](NCc1cccc2ccncc12)N1CCSC1	9.4
Cc1ccc2c(CS[C@@H]3CC[C@@H]4OCC[C@@H]43)n[nH]c2n1	0.0
CSc1cccc(NCc2nnc(CCO)cc2C)c1	17.6
C[C@@H](CCNc1ccc2c(c1)CCC2)c1nnc(S)o1	7.7
N#Cc1cnncc1CS[C@@H]1CCC[C@H]2COC[C@H]2C1	37.1
C(=N/[C@@H]1CN[C@H]2CCSC[C@H]21)/[C@H]1Cc2ncccc2O1	20.6

**C13H15ClO (±0.2 kcal/mol)**

isomer	ΔH relative to the lowest isomer listed (kcal/mol)
CC(=O)[C@@H]1CC[C@@H](c2ccc(Cl)cc2)C1	0.8
CC(=O)[C@@H]1CC[C@H](c2ccc(Cl)cc2)C1	0.0

**C6H10FNO (±0.19 kcal/mol)**

isomer	ΔH relative to the lowest isomer listed (kcal/mol)
NC(=O)[C@@H]1CCC[C@H]1F	0.0
NC(=O)[C@@H]1CCC[C@@H]1F	0.7